Vibrations, calculated (isolated molecules, harmonic):

CC(C)(C)[C@H]1NCNC[C@@H]2CCCCC[C@H]21, C14H28N2:

Vibrational wavenumbers, cm⁻¹: 53, 64, 93, 129, 156, 187, 194, 212, 238, 270, 274, 286, 295, 312, 324, 336, 350, 373, 386, 419, 432, 438, 464, 502, 513, 541, 578, 664, 731, 751, 777, 788, 806, 822, 858, 889, 900, 937, 945, 951, 958, 967, 981, 993, 1017, 1034, 1043, 1055, 1057, 1077, 1094, 1109, 1123, 1136, 1155, 1173, 1184, 1196, 1218, 1236, 1242, 1249, 1270, 1276, 1294, 1308, 1327, 1332, 1335, 1359, 1372, 1377, 1380, 1386, 1388, 1392, 1394, 1396, 1403, 1408, 1414, 1414, 1426, 1478, 1484, 1485, 1488, 1490, 1494, 1495, 1498, 1502, 1503, 1510, 1513, 1515, 1516, 1529, 2991, 3005, 3008, 3010, 3015, 3019, 3021, 3022, 3027, 3028, 3035, 3039, 3041, 3049, 3060, 3068, 3070, 3075, 3090, 3095, 3097, 3101, 3105, 3111, 3122, 3144, 3514, 3525
Zero-point energy: 11.231 eV
Entropy at 298.15 K (vibrations below 60 cm^-1 counted as 60): 520.3 J/(mol K)
Rotational constants (GHz): 0.675, 0.443, 0.327

CC(C)(C)[C@H]1NCNC[C@@H]2CCCCC[C@@H]21, C14H28N2:

Vibrational wavenumbers, cm⁻¹: 53, 66, 121, 136, 166, 195, 219, 230, 247, 265, 283, 283, 298, 319, 336, 350, 353, 362, 386, 404, 420, 434, 478, 509, 523, 548, 573, 622, 709, 738, 777, 791, 823, 853, 858, 885, 923, 933, 946, 949, 957, 967, 974, 986, 1008, 1023, 1030, 1050, 1059, 1087, 1091, 1099, 1128, 1140, 1156, 1169, 1185, 1202, 1203, 1228, 1245, 1253, 1267, 1274, 1291, 1302, 1313, 1326, 1339, 1347, 1366, 1370, 1376, 1381, 1392, 1394, 1394, 1398, 1399, 1403, 1405, 1411, 1425, 1480, 1483, 1484, 1488, 1489, 1492, 1496, 1499, 1502, 1503, 1509, 1512, 1518, 1519, 1532, 2998, 3001, 3008, 3014, 3018, 3019, 3020, 3024, 3026, 3028, 3033, 3034, 3038, 3057, 3060, 3067, 3069, 3072, 3090, 3090, 3093, 3098, 3102, 3112, 3128, 3136, 3519, 3545
Zero-point energy: 11.232 eV
Entropy at 298.15 K (vibrations below 60 cm^-1 counted as 60): 514.6 J/(mol K)
Rotational constants (GHz): 0.655, 0.463, 0.317

CC(C)(C)[C@H]1NO[C@@H](F)[C@H]1NC(=O)CCSc1ccccc1, C16H23FN2O2S:

Vibrational wavenumbers, cm⁻¹: 20, 39, 50, 58, 63, 70, 78, 87, 123, 158, 175, 196, 210, 221, 226, 237, 253, 261, 280, 306, 311, 323, 332, 355, 391, 407, 421, 448, 472, 495, 512, 552, 574, 589, 622, 623, 667, 700, 708, 714, 734, 759, 789, 816, 844, 860, 880, 900, 906, 931, 946, 951, 954, 963, 988, 991, 1008, 1015, 1026, 1033, 1045, 1054, 1058, 1064, 1088, 1097, 1108, 1119, 1170, 1171, 1174, 1183, 1201, 1226, 1243, 1266, 1293, 1306, 1307, 1310, 1315, 1338, 1351, 1352, 1362, 1373, 1380, 1393, 1401, 1406, 1434, 1458, 1466, 1473, 1479, 1487, 1493, 1494, 1512, 1514, 1515, 1526, 1564, 1620, 1631, 1741, 3029, 3030, 3032, 3037, 3048, 3068, 3097, 3098, 3104, 3109, 3111, 3124, 3125, 3136, 3140, 3153, 3181, 3185, 3194, 3200, 3210, 3396, 3542
Zero-point energy: 10.262 eV
Entropy at 298.15 K (vibrations below 60 cm^-1 counted as 60): 645.1 J/(mol K)
Rotational constants (GHz): 0.307, 0.250, 0.207

CC(C)(C)[C@H]1OC[C@H](CC(N)=O)[C@@H](C(F)(F)F)S1, C11H18F3NO2S:

Vibrational wavenumbers, cm⁻¹: 39, 42, 49, 56, 70, 99, 121, 153, 197, 208, 219, 226, 247, 253, 261, 279, 293, 310, 314, 332, 370, 387, 392, 409, 426, 448, 485, 508, 532, 547, 567, 576, 628, 695, 718, 779, 801, 813, 838, 886, 922, 931, 954, 958, 967, 970, 1013, 1027, 1054, 1071, 1089, 1112, 1129, 1136, 1165, 1210, 1217, 1219, 1256, 1266, 1277, 1289, 1299, 1306, 1315, 1333, 1367, 1379, 1400, 1406, 1408, 1415, 1434, 1438, 1477, 1484, 1490, 1495, 1507, 1511, 1515, 1528, 1633, 1762, 2981, 3029, 3032, 3038, 3038, 3041, 3060, 3086, 3098, 3101, 3106, 3107, 3110, 3118, 3127, 3134, 3604, 3741
Zero-point energy: 7.951 eV
Entropy at 298.15 K (vibrations below 60 cm^-1 counted as 60): 588.9 J/(mol K)
Rotational constants (GHz): 0.620, 0.256, 0.209

CC(C)(C)[C@H]1OC[C@@H](CC(N)=O)[C@H](C(F)(F)F)S1, C11H18F3NO2S:

Vibrational wavenumbers, cm⁻¹: 24, 36, 53, 57, 67, 86, 144, 154, 167, 178, 198, 204, 225, 252, 261, 265, 287, 296, 315, 342, 369, 381, 394, 416, 450, 470, 483, 515, 533, 544, 573, 617, 632, 691, 717, 759, 797, 805, 865, 886, 901, 934, 945, 957, 958, 968, 1008, 1022, 1054, 1066, 1086, 1094, 1124, 1144, 1156, 1208, 1218, 1232, 1242, 1260, 1271, 1287, 1300, 1304, 1318, 1344, 1373, 1383, 1400, 1402, 1405, 1417, 1432, 1435, 1466, 1484, 1490, 1496, 1507, 1512, 1513, 1528, 1630, 1763, 3026, 3030, 3032, 3038, 3040, 3042, 3075, 3094, 3095, 3102, 3105, 3107, 3111, 3116, 3125, 3131, 3610, 3750
Zero-point energy: 7.945 eV
Entropy at 298.15 K (vibrations below 60 cm^-1 counted as 60): 593.5 J/(mol K)
Rotational constants (GHz): 0.492, 0.299, 0.229